**Geometry and vibrations, computed (isolated molecules, Å, at the energy minimum)**

**CN(C)CC(=O)[C@]12C[C@H](C[C@@H]3CCCN3)[C@@H]1CNO2, C14H25N3O2**

44
CN(C)CC(=O)[C@]12C[C@H](C[C@@H]3CCCN3)[C@@H]1CNO2
C 3.2359 -0.0969 -1.0834
N 2.2794 0.3685 -2.0760
C 2.9696 1.0754 -3.1417
C 1.5018 -0.7387 -2.6219
C 0.4572 -1.1551 -1.5997
O 0.7088 -1.9793 -0.7434
C -0.9311 -0.5658 -1.8305
C -0.9557 0.9862 -1.7868
C -1.3916 0.8297 -0.2771
C -0.2554 0.8799 0.7275
C -0.6629 0.3518 2.0897
C -1.7434 1.1752 2.8043
C -1.3898 1.0728 4.3054
C -0.1633 0.1580 4.3391
N 0.4492 0.4053 3.0373
C -1.9509 -0.5561 -0.7464
C -2.1630 -2.0253 -0.4646
N -2.0094 -2.5691 -1.8810
O -1.4810 -1.4881 -2.7737
H 3.7437 0.7611 -0.6470
H 2.7261 -0.6421 -0.2932
H 3.9890 -0.7660 -1.5265
H 3.5384 1.9003 -2.7165
H 3.6649 0.4231 -3.6912
H 2.2456 1.4809 -3.8467
H 1.0002 -0.4005 -3.5286
H 2.1284 -1.6080 -2.8674
H -1.7585 1.3971 -2.3950
H -0.0122 1.4911 -1.9776
H -2.1810 1.5129 0.0313
H 0.6086 0.3188 0.3722
H 0.0735 1.9158 0.8429
H -1.0288 -0.6810 1.9725
H -2.7420 0.8015 2.5842
H -1.6960 2.2119 2.4694
H -1.1341 2.0534 4.7012
H -2.2073 0.6750 4.9029
H -0.4816 -0.8874 4.4544
H 0.5267 0.3967 5.1462
H 1.1534 -0.2866 2.8134
H -2.8557 -0.2583 -1.2849
H -1.4188 -2.4666 0.1902
H -3.1693 -2.2647 -0.1317
H -1.2177 -3.2067 -1.8520

Frequencies (harmonic, cm-1): 22, 26, 45, 60, 68, 76, 84, 138, 163, 164, 188, 215, 223, 251, 252, 278, 291, 305, 353, 363, 393, 400, 434, 471, 493, 516, 582, 601, 629, 640, 686, 719, 746, 785, 798, 831, 843, 862, 878, 885, 894, 910, 933, 935, 966, 976, 989, 1002, 1042, 1050, 1058, 1068, 1071, 1090, 1102, 1116, 1124, 1126, 1141, 1153, 1162, 1181, 1190, 1202, 1214, 1224, 1232, 1240, 1243, 1255, 1268, 1296, 1300, 1304, 1305, 1314, 1322, 1330, 1336, 1339, 1388, 1394, 1395, 1420, 1424, 1446, 1450, 1459, 1471, 1483, 1487, 1491, 1492, 1494, 1505, 1507, 1510, 1512, 1520, 1528, 1749, 2933, 2949, 2953, 2960, 2968, 3019, 3043, 3052, 3074, 3077, 3078, 3086, 3088, 3089, 3093, 3094, 3101, 3109, 3124, 3125, 3142, 3153, 3154, 3460, 3523
Zero-point energy: 1025 kJ/mol
Entropy at 298.15 K (vibrations below 60 cm^-1 counted as 60): 592.5 J/(mol K)
Rotational constants (GHz): 0.506, 0.267, 0.211

**O=[N+]([O-])c1ccc(C[C@H](Cl)C2CCC2)cc1, C12H14ClNO2**

30
O=[N+]([O-])c1ccc(C[C@H](Cl)C2CCC2)cc1
O -4.7935 0.6401 -3.7454
N -4.3817 1.3163 -2.8145
O -4.7998 2.4274 -2.5222
C -3.3081 0.7540 -1.9869
C -2.8399 1.4897 -0.9093
C -1.8312 0.9442 -0.1291
C -1.2955 -0.3121 -0.4192
C -0.1845 -0.8682 0.4249
C 1.1870 -0.3033 0.0754
Cl 1.6539 -0.8116 -1.5860
C 2.2505 -0.7437 1.0468
C 3.6621 -0.1327 0.9315
C 3.7081 -0.0626 2.4743
C 2.1677 -0.1723 2.4840
C -1.7894 -1.0207 -1.5137
C -2.8010 -0.4950 -2.3058
H -3.2665 2.4570 -0.6961
H -1.4592 1.5008 0.7217
H -0.1457 -1.9547 0.3378
H -0.3709 -0.6275 1.4748
H 1.1470 0.7862 0.0362
H 2.3018 -1.8341 1.0651
H 3.6138 0.8619 0.4869
H 4.4224 -0.7143 0.4178
H 4.1692 -0.9528 2.8981
H 4.1529 0.8186 2.9287
H 1.6983 -0.7844 3.2507
H 1.7021 0.8148 2.4798
H -1.3748 -1.9903 -1.7512
H -3.1949 -1.0308 -3.1549

Frequencies (harmonic, cm-1): 24, 36, 42, 58, 84, 117, 129, 144, 207, 244, 286, 318, 360, 378, 413, 418, 441, 529, 534, 628, 641, 663, 699, 710, 764, 786, 795, 830, 849, 869, 879, 911, 940, 950, 966, 983, 991, 995, 1035, 1038, 1078, 1112, 1127, 1134, 1171, 1187, 1198, 1208, 1226, 1236, 1259, 1262, 1269, 1289, 1293, 1308, 1334, 1347, 1369, 1387, 1404, 1449, 1482, 1483, 1491, 1517, 1536, 1585, 1651, 1656, 3037, 3048, 3055, 3062, 3072, 3074, 3096, 3116, 3129, 3140, 3176, 3196, 3233, 3234
Zero-point energy: 636 kJ/mol
Entropy at 298.15 K (vibrations below 60 cm^-1 counted as 60): 517.2 J/(mol K)
Rotational constants (GHz): 1.309, 0.186, 0.174

**C(=N/[C@H]1CCc2nsnc2C1)/c1ncn[nH]1, C9H10N6S**

26
C(=N/[C@H]1CCc2nsnc2C1)/c1ncn[nH]1
C -1.9635 -0.4968 -1.3226
N -1.3028 -1.2578 -0.5476
C -0.0464 -0.8088 0.0369
C -0.3333 -0.0175 1.3159
C 0.9530 0.5919 1.8684
C 2.0353 -0.4399 1.9243
N 3.1461 -0.3021 2.6279
S 4.0355 -1.6420 2.3706
N 3.0336 -2.4318 1.3583
C 1.9696 -1.6633 1.1972
C 0.7945 -2.0436 0.3536
C -1.6652 0.8651 -1.7816
N -0.6993 1.7053 -1.4328
C -0.9645 2.8034 -2.1840
N -2.0252 2.7069 -2.9688
N -2.4588 1.4647 -2.6952
H -2.8985 -0.8941 -1.7154
H 0.4970 -0.1535 -0.6487
H -0.7867 -0.6899 2.0486
H -1.0475 0.7749 1.0989
H 0.7959 1.0144 2.8598
H 1.2731 1.4078 1.2162
H 0.1679 -2.7584 0.8917
H 1.1301 -2.5333 -0.5596
H -0.3672 3.6967 -2.1530
H -3.2726 1.1016 -3.1590

Frequencies (harmonic, cm-1): 31, 43, 59, 106, 164, 171, 219, 249, 271, 296, 361, 372, 450, 477, 531, 551, 580, 587, 622, 689, 693, 698, 739, 796, 809, 839, 841, 854, 910, 911, 930, 939, 978, 1024, 1038, 1055, 1092, 1132, 1146, 1154, 1195, 1214, 1235, 1249, 1267, 1294, 1312, 1329, 1341, 1372, 1375, 1406, 1417, 1422, 1464, 1481, 1484, 1488, 1496, 1546, 1572, 1693, 3036, 3043, 3046, 3053, 3094, 3102, 3105, 3111, 3278, 3661
Zero-point energy: 524 kJ/mol
Entropy at 298.15 K (vibrations below 60 cm^-1 counted as 60): 474.6 J/(mol K)
Rotational constants (GHz): 1.364, 0.222, 0.206

**CCc1ccnc2c(CN)ccc(Sc3ccccc3)c12, C18H18N2S**

39
CCc1ccnc2c(CN)ccc(Sc3ccccc3)c12
C 1.8654 -2.7118 -1.3308
C 0.8229 -1.6770 -1.7530
C -0.2297 -1.4925 -0.6902
C -1.4250 -2.1446 -0.8972
C -2.4253 -2.1605 0.0836
N -2.2884 -1.5938 1.2575
C -1.1271 -0.9264 1.5070
C -1.0317 -0.3627 2.8171
C -2.1694 -0.5293 3.7932
N -3.3893 0.1992 3.4541
C 0.0925 0.3400 3.1551
C 1.1146 0.5497 2.2125
C 1.0559 0.0169 0.9446
S 2.4341 0.4499 -0.0831
C 1.7191 1.5775 -1.2415
C 0.4669 2.1657 -1.0765
C -0.0128 3.0476 -2.0401
C 0.7493 3.3572 -3.1603
C 2.0028 2.7739 -3.3181
C 2.4849 1.8816 -2.3699
C -0.0650 -0.7979 0.5551
H 2.6122 -2.8416 -2.1130
H 1.3925 -3.6757 -1.1433
H 2.3791 -2.4016 -0.4229
H 1.3067 -0.7419 -2.0133
H 0.3160 -2.0313 -2.6512
H -1.5886 -2.6740 -1.8261
H -3.3608 -2.6752 -0.1013
H -1.8302 -0.1965 4.7746
H -2.4279 -1.5831 3.8738
H -3.7286 -0.1524 2.5676
H -3.1783 1.1805 3.3223
H 0.1858 0.7665 4.1454
H 1.9662 1.1630 2.4711
H -0.1297 1.9395 -0.2040
H -0.9875 3.4960 -1.9075
H 0.3709 4.0439 -3.9034
H 2.6045 3.0049 -4.1858
H 3.4531 1.4161 -2.5017

Frequencies (harmonic, cm-1): 21, 30, 37, 58, 88, 116, 122, 152, 166, 188, 209, 221, 238, 254, 272, 316, 348, 376, 397, 406, 426, 451, 471, 476, 489, 527, 545, 580, 587, 623, 656, 683, 702, 707, 720, 749, 788, 821, 833, 849, 851, 866, 868, 893, 915, 920, 963, 972, 984, 986, 996, 1002, 1013, 1046, 1074, 1087, 1101, 1105, 1110, 1113, 1136, 1164, 1172, 1193, 1202, 1224, 1244, 1270, 1279, 1306, 1326, 1341, 1352, 1362, 1377, 1390, 1396, 1410, 1431, 1474, 1481, 1491, 1498, 1502, 1513, 1515, 1548, 1611, 1622, 1626, 1633, 1640, 1658, 3040, 3056, 3060, 3112, 3113, 3127, 3152, 3160, 3175, 3176, 3183, 3188, 3193, 3198, 3200, 3210, 3493, 3580
Zero-point energy: 840 kJ/mol
Entropy at 298.15 K (vibrations below 60 cm^-1 counted as 60): 579.6 J/(mol K)
Rotational constants (GHz): 0.451, 0.207, 0.190

**CN(C)[C@H]1CC[C@H](/C=N/O)C1, C8H16N2O**

27
CN(C)[C@H]1CC[C@H](/C=N/O)C1
C 0.3205 0.1661 3.1611
N -0.5329 -0.1388 2.0246
C -1.8301 0.4866 2.2261
C 0.0636 0.3287 0.7805
C 1.4694 -0.2178 0.5264
C 1.6240 -0.0838 -0.9820
C 0.2765 -0.5921 -1.5112
C -0.0325 -0.1186 -2.8867
N -0.1810 -0.9543 -3.8353
O -0.4596 -0.2868 -5.0415
C -0.7487 -0.1084 -0.4578
H 1.2646 -0.3662 3.0809
H 0.5328 1.2443 3.2445
H -0.1744 -0.1549 4.0760
H -1.7504 1.5832 2.2992
H -2.4994 0.2468 1.4035
H -2.2738 0.1133 3.1472
H 0.1280 1.4325 0.7959
H 1.4967 -1.2717 0.8146
H 2.2410 0.3114 1.0825
H 1.7555 0.9682 -1.2501
H 2.4667 -0.6390 -1.3903
H 0.2954 -1.6817 -1.5311
H -0.1282 0.9502 -3.0780
H -0.5440 -1.0126 -5.6630
H -1.3526 0.7121 -0.8468
H -1.4271 -0.9168 -0.1892

Frequencies (harmonic, cm-1): 24, 61, 115, 156, 178, 219, 249, 264, 274, 312, 336, 390, 415, 423, 474, 496, 508, 572, 658, 809, 872, 901, 933, 940, 954, 976, 987, 1026, 1067, 1074, 1099, 1116, 1123, 1139, 1165, 1211, 1220, 1248, 1264, 1284, 1295, 1310, 1312, 1323, 1334, 1357, 1368, 1396, 1441, 1449, 1471, 1490, 1495, 1499, 1501, 1508, 1513, 1519, 1704, 2889, 2932, 2938, 3030, 3041, 3054, 3073, 3085, 3087, 3096, 3107, 3109, 3113, 3135, 3138, 3847
Zero-point energy: 631 kJ/mol
Entropy at 298.15 K (vibrations below 60 cm^-1 counted as 60): 443.7 J/(mol K)
Rotational constants (GHz): 2.858, 0.463, 0.414

**C[S@](=O)/C=C/[C@H](C=O)[S@](C)=O, C6H10O3S2**

21
C[S@](=O)/C=C/[C@H](C=O)[S@](C)=O
C -0.2218 -1.8184 2.6271
S 1.3488 -1.0760 2.1575
O 1.3260 0.3314 2.6156
C 0.9906 -1.0584 0.4207
C 1.0001 0.1059 -0.2267
C 0.5922 0.2082 -1.6448
C 1.0447 1.4466 -2.3717
O 1.2505 2.5011 -1.8224
S -1.2868 0.1496 -1.7583
C -1.6391 1.4522 -0.5774
O -1.6733 -1.1226 -1.1107
H -1.0283 -1.1844 2.2663
H -0.2890 -2.8143 2.1925
H -0.2261 -1.8781 3.7124
H 0.7794 -2.0115 -0.0471
H 1.2111 1.0182 0.3188
H 0.8447 -0.6814 -2.2232
H 1.1419 1.3494 -3.4652
H -1.2894 1.1398 0.4038
H -2.7201 1.5664 -0.5775
H -1.1560 2.3764 -0.8897

Frequencies (harmonic, cm-1): 39, 53, 69, 75, 107, 136, 196, 205, 212, 234, 287, 296, 304, 335, 357, 388, 440, 523, 567, 687, 695, 709, 779, 811, 944, 952, 954, 966, 980, 992, 1012, 1118, 1120, 1142, 1174, 1209, 1297, 1333, 1336, 1356, 1420, 1451, 1453, 1468, 1471, 1663, 1768, 2960, 3046, 3049, 3079, 3152, 3159, 3161, 3163, 3179, 3186
Zero-point energy: 408 kJ/mol
Entropy at 298.15 K (vibrations below 60 cm^-1 counted as 60): 488.2 J/(mol K)
Rotational constants (GHz): 1.235, 0.537, 0.442